Relaxed molecules: computed positions (Å); atoms in no particular order

20
C8H10F2
F -1.982 1.431 1.873
C -0.237 -1.111 -1.721
H 0.754 1.619 0.033
C 1.131 -1.082 0.344
H 1.655 -2.116 -1.397
H 1.827 0.876 2.153
C -0.416 -1.539 -2.977
C -1.216 1.928 0.865
H 0.213 0.949 3.009
H -0.974 -0.459 -1.271
H 2.028 -1.420 0.851
C 0.107 1.246 0.815
F -1.903 1.708 -0.293
H 0.305 -2.189 -3.455
C 0.200 -0.225 1.126
H -1.149 3.007 1.001
C 0.920 -1.476 -0.922
C 0.753 0.785 2.089
H -0.733 -0.684 1.427
H -1.285 -1.251 -3.550

Bonds of each atom but hydrogen, with their lengths:
F1: C8 1.360
C2: C7 1.339, H10 1.082, C17 1.453
C4: H11 1.084, C15 1.488, C17 1.343
C7: C2 1.339, H14 1.082, H20 1.080
C8: F1 1.360, C12 1.489, F13 1.364, H16 1.090
C12: H3 1.081, C8 1.489, C15 1.506, C18 1.501
F13: C8 1.364
C15: C4 1.488, C12 1.506, C18 1.501, H19 1.082
C17: C2 1.453, C4 1.343, H5 1.084
C18: H6 1.080, H9 1.079, C12 1.501, C15 1.501

Double bonds: C2=C7, C4=C17

SMILES: C=C/C=C\[C@H]1C[C@@H]1C(F)F

Atoms in the order of the SMILES: C7, C2, C17, C4, C15, C18, C12, C8, F13, F1

---

24
C9H11NO3
H 1.956 2.408 1.221
H 6.381 2.978 1.591
H -0.880 0.520 -1.511
H -2.825 -1.065 -1.514
H -4.405 -2.626 -1.870
H -1.333 -1.145 1.051
H -5.438 -2.251 -0.483
C -3.382 -2.322 0.023
C 3.418 1.250 0.135
C 2.212 2.179 0.189
H 2.410 3.097 -0.357
H 3.195 0.342 0.693
C 0.401 0.681 0.262
C -0.724 0.144 -0.510
H -4.707 -3.848 -0.613
C 5.542 2.482 1.171
C -1.511 -0.784 0.048
H 3.610 0.973 -0.902
C -4.549 -2.791 -0.804
O -3.154 -2.728 1.139
C 4.595 1.904 0.699
O 0.696 0.377 1.393
N -2.594 -1.357 -0.581
O 1.087 1.586 -0.470

Bonds of each atom but hydrogen, with their lengths:
C8: C19 1.505, O20 1.209, N23 1.385
C9: C10 1.523, H12 1.089, H18 1.090, C21 1.460
C10: H1 1.088, C9 1.523, H11 1.086, O24 1.432
C13: C14 1.466, O22 1.208, O24 1.351
C14: H3 1.081, C13 1.466, C17 1.339
C16: H2 1.061, C21 1.206
C17: H6 1.081, C14 1.339, N23 1.377
C19: H5 1.088, H7 1.089, C8 1.505, H15 1.086
O20: C8 1.209
C21: C9 1.460, C16 1.206
O22: C13 1.208
N23: H4 1.005, C8 1.385, C17 1.377
O24: C10 1.432, C13 1.351

Double bonds: C8=O20, C13=O22, C14=C17
Triple bond: C16#C21

SMILES: C#CCCOC(=O)/C=C/NC(C)=O

Atoms in the order of the SMILES: C16, C21, C9, C10, O24, C13, O22, C14, C17, N23, C8, C19, O20

---

24
C7H15NO
H -0.966 -3.040 -2.797
H 1.646 0.304 -2.124
H 1.120 -1.736 -0.140
C 0.942 0.258 1.755
H 1.243 2.559 0.313
H -1.646 -0.505 1.186
H -1.664 0.996 2.117
C -0.014 0.847 0.722
H -2.161 1.004 0.423
C -1.457 0.568 1.135
O 0.406 -1.733 -2.094
C 0.207 0.250 -0.652
H 1.975 0.360 1.428
H 0.041 2.837 1.582
C -0.740 -2.530 -1.866
H 0.735 -0.799 1.930
C 0.218 2.354 0.619
H -1.591 -1.912 -1.569
C 0.799 -1.073 -0.937
H 0.824 0.780 2.704
H -0.553 -3.273 -1.086
N 1.604 0.109 -1.130
H -0.510 0.573 -1.401
H -0.455 2.802 -0.113

Bonds of each atom but hydrogen, with their lengths:
C4: C8 1.526, H13 1.088, H16 1.091, H20 1.089
C8: C4 1.526, C10 1.527, C12 1.514, C17 1.528
C10: H6 1.091, H7 1.091, C8 1.527, H9 1.092
O11: C15 1.414, C19 1.389
C12: C8 1.514, C19 1.477, N22 1.483, H23 1.086
C15: H1 1.085, O11 1.414, H18 1.093, H21 1.093
C17: H5 1.089, C8 1.528, H14 1.092, H24 1.091
C19: H3 1.085, O11 1.389, C12 1.477, N22 1.443
N22: H2 1.014, C12 1.483, C19 1.443

SMILES: CO[C@H]1N[C@@H]1C(C)(C)C

Atoms in the order of the SMILES: C15, O11, C19, N22, C12, C8, C17, C4, C10

---

12
C3H6N2O
O 0.165 -0.037 1.384
H -1.748 0.486 1.146
H 0.940 -1.694 0.414
C -0.948 0.097 0.521
N -0.224 0.056 -2.817
H 2.023 -0.811 1.514
H -0.665 2.090 -0.556
C -0.728 1.018 -0.635
H -1.248 -0.887 0.143
H 1.637 -0.134 -0.080
C 1.243 -0.703 0.766
N -0.447 0.520 -1.802

Bonds of each atom but hydrogen, with their lengths:
O1: C4 1.415, C11 1.410
C4: O1 1.415, H2 1.087, C8 1.494, H9 1.096
N5: N12 1.138
C8: C4 1.494, H7 1.077, N12 1.300
C11: O1 1.410, H3 1.094, H6 1.086, H10 1.093
N12: N5 1.138, C8 1.300

Double bonds: N5=N12, C8=N12

SMILES: COCC=[N+]=[N-]

Atoms in the order of the SMILES: C11, O1, C4, C8, N12, N5

---

27
C11H13NO2
C -0.446 0.911 -3.151
C 0.175 -1.174 0.815
H 0.549 0.924 0.390
C -0.631 -1.390 2.087
H -2.148 -0.238 2.979
C -1.365 0.646 1.233
H -2.075 1.864 -1.875
C 2.161 -0.301 2.015
C -0.736 0.186 -1.152
N -1.497 -0.323 2.215
O -2.028 1.649 1.164
H 1.848 -2.315 1.527
C 0.300 -0.108 -2.260
H 2.833 1.320 3.449
H 1.282 0.274 -1.973
H 2.225 -1.271 0.158
H 0.150 1.555 -3.792
H -0.120 -1.962 0.118
H -0.412 2.315 -1.471
C -0.261 0.199 0.287
H -1.588 -0.493 -1.254
H -1.212 0.421 -3.749
C 2.510 0.568 2.774
O -0.548 -2.319 2.850
C 1.673 -1.328 1.097
C -1.046 1.520 -1.864
H 0.404 -1.131 -2.615

Bonds of each atom but hydrogen, with their lengths:
C1: C13 1.546, H17 1.087, H22 1.088, C26 1.545
C2: C4 1.521, H18 1.093, C20 1.534, C25 1.532
C4: C2 1.521, N10 1.380, O24 1.205
C6: N10 1.386, O11 1.204, C20 1.521
C8: C23 1.205, C25 1.461
C9: C13 1.545, C20 1.515, H21 1.094, C26 1.544
N10: C4 1.380, H5 1.007, C6 1.386
O11: C6 1.204
C13: C1 1.546, C9 1.545, H15 1.092, H27 1.088
C20: C2 1.534, H3 1.092, C6 1.521, C9 1.515
C23: C8 1.205, H14 1.061
O24: C4 1.205
C25: C2 1.532, C8 1.461, H12 1.091, H16 1.091
C26: C1 1.545, H7 1.085, C9 1.544, H19 1.090

Double bonds: C4=O24, C6=O11
Triple bond: C8#C23

SMILES: C#CC[C@H]1C(=O)NC(=O)[C@@H]1C1CCC1

Atoms in the order of the SMILES: C23, C8, C25, C2, C4, O24, N10, C6, O11, C20, C9, C26, C1, C13

---

22
C9H10O2S
H -3.095 0.716 2.523
O 1.699 0.484 -1.632
C -0.149 1.385 1.050
C -0.517 0.373 -2.504
H -0.564 -1.498 -0.602
C 1.435 -1.655 0.154
O 2.128 -2.642 0.215
S -1.062 -0.620 2.335
H -0.896 -0.416 -3.153
H -1.955 2.665 1.181
H 0.588 -2.254 -1.703
H -1.321 0.641 -1.815
C -2.099 0.726 2.113
H -0.231 1.240 -3.091
C 0.458 -1.444 -0.984
C 0.653 -0.123 -1.703
C 1.514 -0.575 1.227
H 0.513 2.029 0.490
C -1.482 1.724 1.417
H 1.909 -1.045 2.126
H 2.249 0.149 0.873
C 0.225 0.141 1.479

Bonds of each atom but hydrogen, with their lengths:
O2: C16 1.211
C3: H18 1.080, C19 1.424, C22 1.368
C4: H9 1.090, H12 1.092, H14 1.085, C16 1.502
C6: O7 1.208, C15 1.515, C17 1.524
O7: C6 1.208
S8: C13 1.714, C22 1.723
C13: H1 1.077, S8 1.714, C19 1.364
C15: H5 1.092, C6 1.515, H11 1.091, C16 1.517
C16: O2 1.211, C4 1.502, C15 1.517
C17: C6 1.524, H20 1.089, H21 1.091, C22 1.496
C19: C3 1.424, H10 1.079, C13 1.364
C22: C3 1.368, S8 1.723, C17 1.496

Double bonds: O2=C16, C6=O7
Aromatic bonds: C3:C19, C3:C22, S8:C13, S8:C22, C13:C19

SMILES: CC(=O)CC(=O)Cc1cccs1

Atoms in the order of the SMILES: C4, C16, O2, C15, C6, O7, C17, C22, C3, C19, C13, S8

---

15
C5H7ClO2
C -0.561 -1.529 -1.021
H -0.704 -2.162 1.084
H -0.339 -1.940 -1.992
C 0.410 1.353 -0.044
Cl -2.115 -0.735 -0.977
H -1.056 2.376 1.089
H 0.195 3.419 0.372
O 0.293 0.157 0.591
C -0.068 -2.229 0.214
O 0.794 1.456 -1.177
C 0.004 2.471 0.862
H 0.482 -3.150 0.098
H 0.553 2.408 1.799
H 1.546 -0.942 -0.674
C 0.565 -0.951 -0.224

Bonds of each atom but hydrogen, with their lengths:
C1: H3 1.078, Cl5 1.746, C9 1.503, C15 1.496
C4: O8 1.359, O10 1.201, C11 1.495
Cl5: C1 1.746
O8: C4 1.359, C15 1.402
C9: C1 1.503, H2 1.080, H12 1.079, C15 1.492
O10: C4 1.201
C11: C4 1.495, H6 1.088, H7 1.084, H13 1.088
C15: C1 1.496, O8 1.402, C9 1.492, H14 1.079

Double bond: C4=O10

SMILES: CC(=O)O[C@H]1C[C@H]1Cl

Atoms in the order of the SMILES: C11, C4, O10, O8, C15, C9, C1, Cl5

---

26
C10H11NO4
C 1.490 -0.495 -3.341
O 0.427 -2.329 -2.144
H -3.179 1.520 1.630
C -1.721 -0.046 1.488
C 0.048 -1.811 1.291
O 1.830 -1.375 -0.662
C -1.180 2.305 1.570
H 1.090 -1.948 1.568
H 2.363 -2.397 -2.913
C -2.127 1.277 1.564
O -0.143 -2.308 -0.061
H 0.774 0.114 -2.763
N -1.580 3.634 1.705
H -2.467 -0.830 1.484
H 1.008 -2.443 -4.065
H -2.514 3.825 1.382
C -0.370 -0.381 1.410
H 0.917 2.761 1.514
H 1.622 0.406 1.347
H -0.921 4.307 1.352
H -0.582 -2.464 1.887
C 0.174 1.975 1.502
C 0.801 -1.948 -0.916
C 1.381 -1.992 -3.149
C 0.571 0.647 1.419
O 2.287 -0.005 -4.097

Bonds of each atom but hydrogen, with their lengths:
C1: H12 1.103, C24 1.513, O26 1.203
O2: C23 1.339, C24 1.426
C4: C10 1.386, H14 1.082, C17 1.394
C5: H8 1.087, O11 1.453, C17 1.495, H21 1.086
O6: C23 1.205
C7: C10 1.398, N13 1.394, C22 1.395
C10: H3 1.082, C4 1.386, C7 1.398
O11: C5 1.453, C23 1.324
N13: C7 1.394, H16 1.007, H20 1.006
C17: C4 1.394, C5 1.495, C25 1.394
C22: C7 1.395, H18 1.082, C25 1.389
C23: O2 1.339, O6 1.205, O11 1.324
C24: C1 1.513, O2 1.426, H9 1.088, H15 1.087
C25: C17 1.394, H19 1.081, C22 1.389
O26: C1 1.203

Double bonds: C1=O26, O6=C23
Aromatic bonds: C4:C10, C4:C17, C7:C10, C7:C22, C17:C25, C22:C25

SMILES: Nc1ccc(COC(=O)OCC=O)cc1

Atoms in the order of the SMILES: N13, C7, C22, C25, C17, C5, O11, C23, O6, O2, C24, C1, O26, C4, C10